Enthalpies of homolysis, computed (gas phase, 298.15 K, from a machine-learned potential, ±0.4 kcal/mol)

CSC(Cl)Cl:

| bond | radicals formed | enthalpy of homolysis (kcal/mol) |
| --- | --- | --- |
| C-H | [CH2]SC(Cl)Cl + [H] | 96.5 |
| C-H | CS[C](Cl)Cl + [H] | 90.9 |
| C-S | [CH3] + [S]C(Cl)Cl | 77.4 |
| C-Cl | CS[CH]Cl + [Cl] | 72.5 |
| C-S | C[S] + Cl[CH]Cl | 67.7 |

ClC(Cl)Br:

| bond | radicals formed | enthalpy of homolysis (kcal/mol) |
| --- | --- | --- |
| C-H | Cl[C](Cl)Br + [H] | 93.3 |
| C-Cl | [Cl] + Cl[CH]Br | 74.5 |
| C-Br | Cl[CH]Cl + [Br] | 59.5 |

ClC(Cl)C1CC1:

| bond | radicals formed | enthalpy of homolysis (kcal/mol) |
| --- | --- | --- |
| C-H | ClC(Cl)C1[CH]C1 + [H] | 109.4 |
| C-H | ClC(Cl)[C]1CC1 + [H] | 107.1 |
| C-C | Cl[CH]Cl + [CH]1CC1 | 97.0 |
| C-H | Cl[C](Cl)C1CC1 + [H] | 93.8 |
| C-Cl | [Cl] + Cl[CH]C1CC1 | 77.6 |

ClC(Cl)C1CCC1:

| bond | radicals formed | enthalpy of homolysis (kcal/mol) |
| --- | --- | --- |
| C-H | ClC(Cl)C1[CH]CC1 + [H] | 100.6 |
| C-H | ClC(Cl)C1C[CH]C1 + [H] | 100.3 |
| C-H | ClC(Cl)[C]1CCC1 + [H] | 98.6 |
| C-H | Cl[C](Cl)C1CCC1 + [H] | 95.0 |
| C-C | Cl[CH]Cl + [CH]1CCC1 | 90.1 |
| C-Cl | [Cl] + Cl[CH]C1CCC1 | 79.6 |

ClC(Cl)C1CO1:

| bond | radicals formed | enthalpy of homolysis (kcal/mol) |
| --- | --- | --- |
| C-H | ClC(Cl)C1[CH]O1 + [H] | 104.8 |
| C-H | ClC(Cl)[C]1CO1 + [H] | 103.7 |
| C-H | Cl[C](Cl)C1CO1 + [H] | 94.1 |
| C-C | Cl[CH]Cl + [CH]1CO1 | 92.0 |
| C-Cl | [Cl] + Cl[CH]C1CO1 | 77.4 |

ClC(Cl)Cc1ccccc1:

| bond | radicals formed | enthalpy of homolysis (kcal/mol) |
| --- | --- | --- |
| C-H | ClC(Cl)Cc1cc[c]cc1 + [H] | 113.0 |
| C-H | ClC(Cl)Cc1c[c]ccc1 + [H] | 112.8 |
| C-H | ClC(Cl)Cc1[c]cccc1 + [H] | 112.4 |
| C-C | [CH2]C(Cl)Cl + [c]1ccccc1 | 103.7 |
| C-H | Cl[C](Cl)Cc1ccccc1 + [H] | 95.0 |
| C-H | ClC(Cl)[CH]c1ccccc1 + [H] | 89.7 |
| C-Cl | [Cl] + Cl[CH]Cc1ccccc1 | 80.0 |
| C-C | Cl[CH]Cl + [CH2]c1ccccc1 | 75.7 |